Bond lengths and angles of COC(=O)c1ncc(S(N)(=O)=O)s1 (computed, isolated molecules, atoms numbered as in the SMILES, hydrogens last)

{"bond": "C1-O2", "length_angstrom": 1.436}
{"bond": "O2-C3", "length_angstrom": 1.325}
{"bond": "C3=O4", "length_angstrom": 1.207}
{"bond": "C3-C5", "length_angstrom": 1.486}
{"bond": "C5:N6", "length_angstrom": 1.305}
{"bond": "N6:C7", "length_angstrom": 1.363}
{"bond": "C7:C8", "length_angstrom": 1.370}
{"bond": "C8-S9", "length_angstrom": 1.746}
{"bond": "S9-N10", "length_angstrom": 1.635}
{"bond": "S9=O11", "length_angstrom": 1.424}
{"bond": "S9=O12", "length_angstrom": 1.424}
{"bond": "C8:S13", "length_angstrom": 1.708}
{"bond": "S13:C5", "length_angstrom": 1.722}
{"bond": "C1-H14", "length_angstrom": 1.086}
{"bond": "C1-H15", "length_angstrom": 1.086}
{"bond": "C1-H16", "length_angstrom": 1.083}
{"bond": "C7-H17", "length_angstrom": 1.078}
{"bond": "N10-H18", "length_angstrom": 1.009}
{"bond": "N10-H19", "length_angstrom": 1.009}

{"angle": "C1-O2-C3", "value_degrees": 114.1}
{"angle": "O2-C3-O4", "value_degrees": 125.6}
{"angle": "O2-C3-C5", "value_degrees": 112.5}
{"angle": "O4-C3-C5", "value_degrees": 121.9}
{"angle": "C3-C5-N6", "value_degrees": 126.0}
{"angle": "C3-C5-S13", "value_degrees": 117.6}
{"angle": "N6-C5-S13", "value_degrees": 116.3}
{"angle": "C5-N6-C7", "value_degrees": 109.8}
{"angle": "N6-C7-C8", "value_degrees": 114.9}
{"angle": "C7-C8-S9", "value_degrees": 125.5}
{"angle": "C7-C8-S13", "value_degrees": 111.0}
{"angle": "S9-C8-S13", "value_degrees": 123.6}
{"angle": "C8-S9-N10", "value_degrees": 103.4}
{"angle": "C8-S9-O11", "value_degrees": 105.7}